Relaxed molecules, calculated positions (bohr). Atoms in the order of the SMILES, hydrogens last

C=C[C@@H](C=O)N/C=C/P(C)C:

atom x y z
C1 2.967 -3.182 -2.847
C2 2.884 -3.780 -0.409
C3 3.271 -1.901 1.705
C4 5.588 -2.687 3.195
O5 7.299 -1.269 3.693
N6 3.559 0.664 0.909
C7 1.496 2.169 0.430
C8 -0.904 1.395 0.092
P9 -3.329 3.661 -0.634
C10 -4.726 2.171 -3.449
C11 -5.759 2.723 1.667
H12 3.305 -1.258 -3.440
H13 2.678 -4.604 -4.283
H14 2.513 -5.708 0.179
H15 1.659 -2.088 3.013
H16 5.625 -4.682 3.787
H17 5.113 1.511 1.611
H18 1.949 4.159 0.271
H19 -1.369 -0.603 0.184
H20 -6.457 3.161 -3.966
H21 -5.166 0.184 -3.118
H22 -3.408 2.310 -5.021
H23 -6.102 0.689 1.627
H24 -5.163 3.267 3.559
H25 -7.522 3.701 1.242

Angles: C1–C2–C3 124°, C2–C3–C4 108°, C2–C3–N6 115°, C4–C3–N6 109°, C3–C4–O5 123°, C3–N6–C7 121°, N6–C7–C8 127°, C7–C8–P9 120°, C8–P9–C10 100°, C8–P9–C11 100°, C10–P9–C11 98°

C3 [C@@H]: H15, C4, N6 clockwise seen from C2
C7=C8 E: N6 and P9 on opposite sides

CC(C)CC(=O)[C@@H](O)P(C)C:

atom x y z
C1 -3.775 5.791 0.847
C2 -1.432 4.345 0.016
C3 0.439 4.082 2.191
C4 -2.190 1.756 -0.997
C5 -0.066 0.322 -2.238
O6 1.655 1.357 -3.354
C7 -0.116 -2.529 -2.134
O8 1.565 -3.551 -3.910
P9 0.535 -3.570 1.210
C10 0.652 -6.974 0.581
C11 3.933 -2.901 1.315
H12 -3.273 7.653 1.569
H13 -5.094 6.046 -0.715
H14 -4.762 4.778 2.351
H15 -0.514 5.374 -1.518
H16 2.175 3.162 1.577
H17 -0.380 2.966 3.720
H18 0.942 5.930 2.946
H19 -3.641 1.963 -2.459
H20 -3.018 0.597 0.498
H21 -2.044 -3.175 -2.533
H22 2.551 -2.124 -4.496
H23 1.844 -7.390 -1.045
H24 1.400 -7.926 2.246
H25 -1.250 -7.688 0.242
H26 4.258 -0.871 1.406
H27 4.710 -3.747 3.021
H28 4.897 -3.677 -0.331

Angles: C1–C2–C3 111°, C1–C2–C4 110°, C3–C2–C4 111°, C2–C4–C5 114°, C4–C5–O6 123°, C4–C5–C7 118°, O6–C5–C7 119°, C5–C7–O8 110°, C5–C7–P9 109°, O8–C7–P9 114°, C7–P9–C10 97°, C7–P9–C11 99°, C10–P9–C11 99°

C7 [C@@H]: H21, O8, P9 clockwise seen from C5